# Bonds broken and formed (computed, isolated molecules, 298.15 K, bond dissociation enthalpies in kJ/mol, ±1.8 kJ/mol)

OCC(Br)Br + F -> OCC(F)Br + Br; broken C-Br in OCC(Br)Br 282.2, F-H in F 570.3; formed C-F in OCC(F)Br 470.1, Br-H in Br 364.7; ΔH 852.5 - 834.8 = 17.7 kJ/mol